(BaO)4 clusters by shape (machine-learned potential, ±0.017 eV), calculated:

shape,neighbours per atom,length × width × height (Å),energy above the lowest (eV)
flat ring,2.0,5.3 × 5.3 × 0.0,3.12
cube,3.0,2.6 × 2.6 × 2.6,0.00
flat sheet,2.5,7.2 × 2.8 × 0.0,2.35

Lowest (Å):
Ba 0.142 0.141 0.175
O 0.335 0.332 2.567
O 0.316 2.537 0.338
Ba 0.152 2.727 2.733
O 2.536 0.323 0.338
Ba 2.730 0.162 2.732
Ba 2.708 2.717 0.143
O 2.545 2.555 2.539